## Bond strengths, calculated (isolated molecules, 298.15 K, ±2 kJ/mol)

### O=[N+]([O-])C1CCC(O)C1

bond: radicals formed, bond dissociation enthalpy (kJ/mol)
C-O: O=[N+]([O-])C1C[CH]CC1 + [OH], 397.7
C-H: O=[N+]([O-])[C]1CCC(O)C1 + [H], 390.1
C-H: O=[N+]([O-])C1[CH]CC(O)C1 + [H], 407.5
C-H: O=[N+]([O-])C1C[CH]C(O)C1 + [H], 411.0
C-H: O=[N+]([O-])C1CC[C](O)C1 + [H], 400.2
O-H: [O]C1CCC([N+](=O)[O-])C1 + [H], 446.8
C-H: O=[N+]([O-])C1[CH]C(O)CC1 + [H], 414.1
C-N: O=[N+][O-] + OC1C[CH]CC1, 258.8

### O=[N+]([O-])C1CCC(c2ccccc2)C1

C-C: O=[N+]([O-])C1C[CH]CC1 + [c]1ccccc1, 420.7
C-H: O=[N+]([O-])[C]1CCC(c2ccccc2)C1 + [H], 386.3
C-H: O=[N+]([O-])C1[CH]CC(c2ccccc2)C1 + [H], 410.9
C-H: O=[N+]([O-])C1C[CH]C(c2ccccc2)C1 + [H], 408.3
C-H: O=[N+]([O-])C1CC[C](c2ccccc2)C1 + [H], 355.4
C-H: O=[N+]([O-])C1CCC(c2[c]cccc2)C1 + [H], 468.8
C-H: O=[N+]([O-])C1CCC(c2c[c]ccc2)C1 + [H], 471.0
C-H: O=[N+]([O-])C1CCC(c2cc[c]cc2)C1 + [H], 472.5
C-H: O=[N+]([O-])C1[CH]C(c2ccccc2)CC1 + [H], 406.4
C-N: O=[N+][O-] + [CH]1CCC(c2ccccc2)C1, 254.9

### OC1CCC(C(F)(F)F)C1

C-O: [OH] + FC(F)(F)C1C[CH]CC1, 393.5
C-C: OC1C[CH]CC1 + F[C](F)F, 416.4
C-F: OC1CCC([C](F)F)C1 + [F], 536.2
O-H: [O]C1CCC(C(F)(F)F)C1 + [H], 442.6
C-H: O[C]1CCC(C(F)(F)F)C1 + [H], 398.0
C-H: OC1[CH]CC(C(F)(F)F)C1 + [H], 410.6
C-H: OC1C[CH]C(C(F)(F)F)C1 + [H], 410.2
C-H: OC1CC[C](C(F)(F)F)C1 + [H], 411.6
C-H: OC1[CH]C(C(F)(F)F)CC1 + [H], 415.3

### OC1CCC(Cc2ccccc2)C1

C-O: [OH] + [CH]1CCC(Cc2ccccc2)C1, 389.5
C-C: OC1C[CH]CC1 + [CH2]c1ccccc1, 313.2
C-C: [CH2]C1CCC(O)C1 + [c]1ccccc1, 431.2
O-H: [O]C1CCC(Cc2ccccc2)C1 + [H], 437.6
C-H: O[C]1CCC(Cc2ccccc2)C1 + [H], 392.4
C-H: OC1[CH]CC(Cc2ccccc2)C1 + [H], 407.5
C-H: OC1C[CH]C(Cc2ccccc2)C1 + [H], 407.5
C-H: OC1CC[C](Cc2ccccc2)C1 + [H], 396.8
C-H: OC1CCC([CH]c2ccccc2)C1 + [H], 371.5
C-H: OC1CCC(Cc2[c]cccc2)C1 + [H], 470.6
C-H: OC1CCC(Cc2c[c]ccc2)C1 + [H], 470.4
C-H: OC1CCC(Cc2cc[c]cc2)C1 + [H], 472.2
C-H: OC1[CH]C(Cc2ccccc2)CC1 + [H], 409.5